Calculated electron affinities of radicals (isolated molecules, 298.15 K, from a machine-learned potential, ±3 kJ/mol):

radical: anion; electron affinity (kJ/mol)
NC[CH]C(=O)Nc1cccc(C(=O)O)c1: NC[CH-]C(=O)Nc1cccc(C(=O)O)c1; 197
NC[CH]C(=O)Nc1cccc(Br)c1: NC[CH-]C(=O)Nc1cccc(Br)c1; 205
NC[CH]C(=O)Nc1cccc(C(F)(F)F)c1: NC[CH-]C(=O)Nc1cccc(C(F)(F)F)c1; 208
NCCC(=O)[N]c1cccc(Br)c1: NCCC(=O)[N-]c1cccc(Br)c1; 295
NCCC(=O)[N]c1cccc(C(=O)O)c1: NCCC(=O)[N-]c1cccc(C(=O)O)c1; 299
NCCC(=O)[N]c1cccc(C(F)(F)F)c1: NCCC(=O)[N-]c1cccc(C(F)(F)F)c1; 307
NCCC(=O)Nc1cccc(C([O])=O)c1: NCCC(=O)Nc1cccc(C(=O)[O-])c1; 354